**Computed reaction enthalpies from bond strengths (isolated molecules, 298.15 K, bond dissociation enthalpies in kJ/mol, ±2 kJ/mol)**

C#CCC=NCC(N)=O + C → C#CCC=NC + CC(N)=O: ΔH 20.8 kJ/mol
  broken: N-C in C#CCC=NCC(N)=O 309.9, C-H in C 438.0
  formed: N-C in C#CCC=NC 314.9, C-H in CC(N)=O 412.2

CC(C)c1cc(N(C)C)n[nH]1 + N → CN(C)N + CC(C)c1ccn[nH]1: ΔH 121.9 kJ/mol
  broken: N-C in CC(C)c1cc(N(C)C)n[nH]1 423.0, N-H in N 448.6
  formed: N-N in CN(C)N 260.9, C-H in CC(C)c1ccn[nH]1 488.8

N#CCCC(N)(O)F + N → N#CCCN + NC(O)F: ΔH 58.9 kJ/mol
  broken: C-C in N#CCCC(N)(O)F 390.9, N-H in N 448.6
  formed: C-N in N#CCCN 365.9, C-H in NC(O)F 414.7